Electron affinities of radicals, calculated (gas phase, 298.15 K, from a machine-learned potential, ±0.6 kcal/mol)

{"radical": "CC(C)(C)c1cccc(O[CH]C(N)=O)c1", "anion": "CC(C)(C)c1cccc(O[CH-]C(N)=O)c1", "electron_affinity_kcal_per_mol": 35.9}
{"radical": "CC(C)(C)c1cccc(OCC([NH])=O)c1", "anion": "CC(C)(C)c1cccc(OCC([NH-])=O)c1", "electron_affinity_kcal_per_mol": 74.9}